Enthalpies of homolysis (calculated, gas phase, 298.15 K, ±0.5 kcal/mol)

C#CCCOC1CCC1:

bond: radicals formed | enthalpy of homolysis (kcal/mol)
C-H: [C]#CCCOC1CCC1 + hydrogen atom, [H] | 133.3
C-C: [C]#C + [CH2]COC1CCC1 | 125.9
C-H: C#CCCOC1[CH]CC1 + hydrogen atom, [H] | 101.5
C-H: C#CCCOC1C[CH]C1 + hydrogen atom, [H] | 100.5
C-H: C#CCCO[C]1CCC1 + hydrogen atom, [H] | 96.2
C-H: C#CC[CH]OC1CCC1 + hydrogen atom, [H] | 96.1
C-H: C#C[CH]COC1CCC1 + hydrogen atom, [H] | 90.2
C-O: C#CCC[O] + [CH]1CCC1 | 89.4
C-O: C#CC[CH2] + [O]C1CCC1 | 85.5
C-C: C#C[CH2] + [CH2]OC1CCC1 | 76.0

C#CCCOc1ccnnc1:

C-H: [C]#CCCOc1ccnnc1 + hydrogen atom, [H] | 133.6
C-C: [C]#C + [CH2]COc1ccnnc1 | 125.6
C-H: C#CCCOc1[c]cnnc1 + hydrogen atom, [H] | 111.7
C-H: C#CCCOc1c[c]nnc1 + hydrogen atom, [H] | 108.4
C-H: C#CCCOc1[c]nncc1 + hydrogen atom, [H] | 107.4
C-O: C#CCC[O] + [c]1ccnnc1 | 101.7
C-H: C#CC[CH]Oc1ccnnc1 + hydrogen atom, [H] | 98.2
C-H: C#C[CH]COc1ccnnc1 + hydrogen atom, [H] | 90.0
C-C: C#C[CH2] + [CH2]Oc1ccnnc1 | 78.1
C-O: C#CC[CH2] + [O]c1ccnnc1 | 74.9